Calculated acidities of ONCOc1nnn[nH]1 (isolated molecules, 298.15 K, from a machine-learned potential, ±0.5 kcal/mol)

ion formed: atom | deprotonation enthalpy (kcal/mol)
ONCOc1nnn[n-]1: N | 328.3